Computed conformers (gas phase, atoms numbered as in the SMILES, hydrogens last, machine-learned potential, ±0.004 eV)

**F[C@H]1[C@H]2CC[C@@H]2C[C@@H]1OC(F)(F)F**

| conformer | shape | relative energy (eV) |
| --- | --- | --- |
| 1 | C7-C8-O9-C10 146°; C8-O9-C10-F11 57° | 0.000 |
| 2 | C7-C8-O9-C10 -49°; C8-O9-C10-F11 79° | 0.117 |
| 3 | C7-C8-O9-C10 -86°; C8-O9-C10-F11 -85° | 0.168 |

**COC(=O)C/C=C/C(=O)O**

| conformer | shape | relative energy (eV) |
| --- | --- | --- |
| 1 | C1-O2-C3-O4 1°; O2-C3-C5-C6 -168°; C3-C5-C6-C7 132°; C6-C7-C8-O9 -2°; C7-C8-O10-H18 180° | 0.000 |
| 2 | C1-O2-C3-O4 0°; O2-C3-C5-C6 -171°; C3-C5-C6-C7 132°; C6-C7-C8-O9 180°; C7-C8-O10-H18 179° | 0.002 |
| 3 | C1-O2-C3-O4 0°; O2-C3-C5-C6 -49°; C3-C5-C6-C7 -123°; C6-C7-C8-O9 -1°; C7-C8-O10-H18 180° | 0.004 |
| 4 | C1-O2-C3-O4 1°; O2-C3-C5-C6 -173°; C3-C5-C6-C7 3°; C6-C7-C8-O9 1°; C7-C8-O10-H18 180° | 0.037 |

**COC(=O)C/C=C\C(=O)O**

| conformer | shape | relative energy (eV) |
| --- | --- | --- |
| 1 | C1-O2-C3-O4 0°; O2-C3-C5-C6 -179°; C3-C5-C6-C7 -178°; C6-C7-C8-O9 -1°; C7-C8-O10-H18 180° | 0.000 |
| 2 | C1-O2-C3-O4 0°; O2-C3-C5-C6 174°; C3-C5-C6-C7 -96°; C6-C7-C8-O9 5°; C7-C8-O10-H18 -179° | 0.060 |

**OC[C@H]1N[C@H]1CO**

| conformer | shape | relative energy (eV) |
| --- | --- | --- |
| 1 | H8-O1-C2-C3 -174°; O1-C2-C3-N4 -140°; N4-C5-C6-O7 150°; C5-C6-O7-H16 -60°; hydrogen bond O7-H···O1 2.07 Å | 0.000 |
| 2 | H8-O1-C2-C3 78°; O1-C2-C3-N4 -114°; N4-C5-C6-O7 34°; C5-C6-O7-H16 -42°; hydrogen bond O1-H···O7 2.03 Å; hydrogen bond O7-H···N4 2.21 Å | 0.005 |
| 3 | H8-O1-C2-C3 -55°; O1-C2-C3-N4 65°; N4-C5-C6-O7 156°; C5-C6-O7-H16 -60° | 0.079 |
| 4 | H8-O1-C2-C3 -67°; O1-C2-C3-N4 -143°; N4-C5-C6-O7 149°; C5-C6-O7-H16 -60°; hydrogen bond O7-H···O1 2.06 Å | 0.105 |
| 5 | H8-O1-C2-C3 -66°; O1-C2-C3-N4 -144°; N4-C5-C6-O7 -67°; C5-C6-O7-H16 56° | 0.105 |